# Electron affinities of radicals, computed (gas phase, 298.15 K, machine-learned potential, ±0.4 kcal/mol)

radical: anion; electron affinity (kcal/mol)
[NH]CC(=O)CF: [NH-]CC(=O)CF; 36.4
N[CH]C(=O)CF: N[CH-]C(=O)CF; 30.1
NCC(=O)[CH]F: NCC(=O)[CH-]F; 44.7
[NH]CC(=O)Cc1ccc(Cl)cc1: [NH-]CC(=O)Cc1ccc(Cl)cc1; 38.0
N[CH]C(=O)Cc1ccc(Cl)cc1: N[CH-]C(=O)Cc1ccc(Cl)cc1; 33.9
NCC(=O)[CH]c1ccc(Cl)cc1: NCC(=O)[CH-]c1ccc(Cl)cc1; 55.5
[NH]CC(=O)Oc1ccccc1: [NH-]CC(=O)Oc1ccccc1; 31.7
N[CH]C(=O)Oc1ccccc1: N[CH-]C(=O)Oc1ccccc1; 34.6
[NH]CCC(=O)CCl: [NH-]CCC(=O)CCl; 34.5
NC[CH]C(=O)CCl: NC[CH-]C(=O)CCl; 52.9
NCCC(=O)[CH]Cl: NCCC(=O)[CH-]Cl; 48.8
[NH]CCC(=O)CF: [NH-]CCC(=O)CF; 32.2
NC[CH]C(=O)CF: NC[CH-]C(=O)CF; 50.6
NCCC(=O)[CH]F: NCCC(=O)[CH-]F; 43.2
[NH]CCC(=O)Oc1ccccc1: [NH-]CCC(=O)Oc1ccccc1; 29.7
NC[CH]C(=O)Oc1ccccc1: NC[CH-]C(=O)Oc1ccccc1; 50.8
NC[CH]C(=O)S: NC[CH-]C(=O)S; 52.0
NCCC(=O)[S]: NCCC(=O)[S-]; 69.0
[NH]CCC(=O)c1ccccc1: [NH-]CCC(=O)c1ccccc1; 28.6
NC[CH]C(=O)c1ccccc1: NC[CH-]C(=O)c1ccccc1; 50.5